## Bonds broken and formed, calculated (isolated molecules, 298.15 K, bond dissociation enthalpies in kcal/mol, machine-learned potential, ±0.5 kcal/mol)

CCCC(Br)CO + N (ammonia) → NC(Br)CO + CCC (propane); broken C-C in CCCC(Br)CO 91.1, N-H in N (ammonia) 107.2; formed C-N in NC(Br)CO 92.3, C-H in CCC (propane) 101.4; ΔH 198.3 - 193.7 = 4.6 kcal/mol

CCCC(CO)CC(C)=O + Cl (hydrogen chloride) → CCCC(Cl)CC(C)=O + CO (methanol); broken C-C in CCCC(CO)CC(C)=O 86.3, Cl-H in Cl (hydrogen chloride) 103.0; formed C-Cl in CCCC(Cl)CC(C)=O 85.4, C-H in CO (methanol) 96.0; ΔH 189.3 - 181.4 = 7.9 kcal/mol